# Isomers of C10H10ClN (computed, isolated molecules, 298.15 K, ±0.9 kJ/mol)

| isomer | relative enthalpy (kJ/mol) |
| --- | --- |
| Cc1ccc(/N=C/C=C/Cl)cc1 | 0.0 |
| Cc1ccc(/N=C/C=C\Cl)cc1 | 0.3 |
| Cc1ccc(/N=C\C=C\Cl)cc1 | 11.7 |
| Cc1ccc(/N=C\C=C/Cl)cc1 | 12.7 |